Reaction thermochemistry, calculated (isolated molecules, 298.15 K, ±0.8 kcal/mol):

reaction: type, ΔH (kcal/mol), ΔG (kcal/mol)
- Clc1ccc2cccc(-c3ccccc3)c2c1 + O[N+](=O)[O-] = O=[N+]([O-])c1c(Cl)ccc2cccc(-c3ccccc3)c12 + O: nitration of the aromatic ring with nitric acid, -19.4, -17.5
- Clc1ccc2cccc(-c3ccccc3)c2c1 + O[N+](=O)[O-] = O=[N+]([O-])c1ccc(-c2ccccc2)c2cc(Cl)ccc12 + O: nitration of the aromatic ring with nitric acid, -27.1, -25.4
- Clc1ccc2cccc(-c3ccccc3)c2c1 + ClCl = Clc1cc2cccc(-c3ccccc3)c2cc1Cl + Cl: chlorination of the aromatic ring, -27.7, -26.7
- Clc1ccc2cccc(-c3ccccc3)c2c1 + ClCl = Clc1ccc2cccc(-c3ccccc3Cl)c2c1 + Cl: chlorination of the aromatic ring, -29.6, -28.6
- CC(=O)NC=CCCN + Br = CC(=O)NCC(Br)CCN: addition of hydrogen bromide to the C=C bond, -13.4, -3.1
- CC(=O)NC=CCCN + ClCl = CC(=O)NC=CC(Cl)CN + Cl: chlorination of a saturated carbon, -28.9, -29.1
- CC(=O)NC=CCCN + C=CC=C = CC(=O)NC1CC=CCC1CCN: Diels-Alder reaction with 1,3-butadiene, -35.9, -21.1
- CC(=O)NC=CCCN + O = CC(=O)NC(O)CCCN: addition of water to the C=C bond, -10.0, 2.0